Reaction energies (computed, isolated molecules, 298.15 K, ±0.7 kcal/mol):

{"reaction": "NC(=O)CC=CC(=O)C[N+](=O)[O-] + hydrogen chloride (Cl) → NC(=O)CC(Cl)CC(=O)C[N+](=O)[O-]", "type": "addition of hydrogen chloride to the C=C bond", "delta_h_kcal_per_mol": -14.7, "gibbs_energy_of_reaction_kcal_per_mol": -3.7}